# Calculated vibrations of CC(=O)OC[C@@H](C=O)C(=O)O, C6H8O5 (isolated molecules, harmonic)

Harmonic vibrations (cm^-1): 26, 51, 56, 88, 103, 158, 193, 298, 308, 358, 410, 419, 530, 555, 611, 652, 704, 782, 797, 843, 862, 940, 974, 1010, 1034, 1075, 1106, 1139, 1244, 1274, 1281, 1299, 1370, 1404, 1420, 1429, 1470, 1479, 1486, 1490, 1754, 1793, 1837, 3024, 3037, 3068, 3092, 3145, 3172, 3186, 3467
Zero-point energy: 90.5 kcal/mol
Entropy at 298.15 K (vibrations below 60 cm^-1 counted as 60): 443.9 J/(mol K)
Rotational constants (GHz): 1.588, 0.869, 0.751